**Computed conformers of COc1ccc(C/C(N)=N/O)cc1 (isolated molecules, atoms numbered as in the SMILES, hydrogens last, machine-learned potential, ±0.4 kJ/mol)**

conformer: shape, energy above the lowest (kJ/mol)
1: C1-O2-C3-C4 -179°; C5-C6-C7-C8 -70°; C6-C7-C8-N9 -59°; C7-C8-N9-H21 166°; C8-N10-O11-H23 177°, 0.0
2: C1-O2-C3-C4 0°; C5-C6-C7-C8 -70°; C6-C7-C8-N9 -58°; C7-C8-N9-H21 166°; C8-N10-O11-H23 179°, 0.4